# Computed acidities (isolated molecules, 298.15 K, machine-learned potential, ±0.5 kcal/mol)

## OCCC=CC1CC1

ion formed	atom	deprotonation enthalpy (kcal/mol)
[O-]CCC=CC1CC1	O	375.0

## SC=CC1CC1

ion formed	atom	deprotonation enthalpy (kcal/mol)
[S-]C=CC1CC1	S	343.5

## SC=Cc1ccccc1

ion formed	atom	deprotonation enthalpy (kcal/mol)
[S-]C=Cc1ccccc1	S	336.4